Conformers of FC(F)(F)Oc1scnc1C#Cc1nnno1 (computed, isolated molecules, atoms numbered as in the SMILES, hydrogens last, ±0.004 eV)

conformer: shape, energy above the lowest (eV)
1: F1-C2-O5-C6 177°; C2-O5-C6-S7 84°, 0.000
2: F1-C2-O5-C6 -180°; C2-O5-C6-S7 180°, 0.132
3: F1-C2-O5-C6 -61°; C2-O5-C6-S7 179°, 0.169